**Vibrations of Cc1ccc(BCBr)cc1, C8H10BBr (calculated, isolated molecules, harmonic)**

Harmonic vibrations (cm^-1): 19, 40, 43, 93, 165, 210, 315, 328, 385, 410, 482, 488, 570, 647, 691, 721, 803, 819, 860, 863, 879, 977, 990, 995, 1007, 1039, 1050, 1063, 1118, 1134, 1160, 1207, 1244, 1305, 1325, 1340, 1416, 1429, 1478, 1495, 1497, 1549, 1602, 1655, 2618, 3040, 3107, 3115, 3131, 3165, 3169, 3182, 3186, 3188
Zero-point energy: 418 kJ/mol
Entropy at 298.15 K (vibrations below 60 cm^-1 counted as 60): 434.2 J/(mol K)
Rotational constants (GHz): 2.768, 0.360, 0.345